## Electron affinities of radicals, computed (isolated molecules, 298.15 K, ±0.02 eV)

radical: anion | electron affinity (eV)
N#C[C](N)CC1CO1: N#C[C-](N)CC1CO1 | 1.080
C#CCC(C[NH])OC(C)=O: C#CCC(C[NH-])OC(C)=O | 1.272
[NH]c1ccc(C(F)F)[nH]1: [NH-]c1ccc(C(F)F)[nH]1 | 1.548
N#CC([NH])CC1CO1: N#CC([NH-])CC1CO1 | 1.853
O=C1OC(Cc2ccccc2)C[C]1CO: O=C1OC(Cc2ccccc2)C[C-]1CO | 1.985
C#CCC(CN)OC([CH2])=O: C#CCC(CN)OC([CH2-])=O | 2.056
NC1=CC=C(C(F)F)[N]1: Nc1ccc(C(F)F)[n-]1 | 2.107
[O]CC1CC(Cc2ccccc2)OC1=O: O=C1OC(Cc2ccccc2)CC1C[O-] | 2.428
C=CC1=CC=C(C(N)=O)[N]1: C=Cc1ccc(C(N)=O)[n-]1 | 2.698
C=Cc1ccc(C([NH])=O)[nH]1: C=Cc1ccc(C([NH-])=O)[nH]1 | 3.123
[C]#CCC(CN)OC(C)=O: [C-]#CCC(CN)OC(C)=O | 3.298
COC(=O)c1cc2c(ncn2C([NH])=O)nn1: COC(=O)c1cc2c(ncn2C([NH-])=O)nn1 | 4.314